Pyramid cut from germanium, Ge43H44, heated, 1.5 ps at each temperature, calculated:

temperature (K),bonds left from before heating,pieces,outcome
300,100%,1,holds its shape
700,100%,1,holds its shape
1100,100%,1,holds its shape
1600,100%,1,holds its shape
2200,98%,1,holds its shape